Calculated positions (Å) and forces (eV/Å, ±0.009), a distorted molecule. Atoms in the order of the SMILES, hydrogens last

**CC(=O)N[C@@H](C#N)CBr**

Energy above the relaxed shape: 2.70 eV

atom x y z Fx Fy Fz
C1 -0.14 1.11 2.33 -0.18 0.17 -0.46
C2 -0.03 -0.03 1.35 2.28 -2.39 4.39
O3 0.47 -1.10 1.63 1.72 -1.64 2.47
N4 -0.47 -0.06 0.19 -6.21 13.34 -5.07
C5 -0.31 -0.75 -0.94 1.40 -4.29 -1.79
C6 -1.33 -0.59 -1.98 -0.10 0.35 0.49
N7 -2.13 -0.46 -2.81 0.02 -0.04 -0.04
C8 1.10 -0.71 -1.51 0.04 -0.04 -0.16
Br9 1.50 1.03 -2.27 -0.02 0.07 0.04
H10 -0.86 1.86 2.03 0.00 0.02 0.00
H11 0.84 1.58 2.43 -0.01 -0.03 -0.04
H12 -0.41 0.71 3.30 0.02 -0.08 -0.09
H13 -0.75 1.17 -0.16 0.80 -4.33 1.24
H14 -0.44 -1.73 -0.48 0.24 -1.11 -0.98
H15 1.81 -0.88 -0.72 -0.01 -0.03 0.03
H16 1.22 -1.43 -2.31 0.00 0.03 -0.02